Reaction enthalpies from bond strengths, computed (gas phase, 298.15 K, bond dissociation enthalpies in kJ/mol, from a machine-learned potential, ±3 kJ/mol):

COC(=O)COC(=O)C(N)S(C)(=O)=O + hydrogen sulfide (S) → COC(=O)CS + CS(=O)(=O)C(N)C(=O)O
Broken: C-O in COC(=O)COC(=O)C(N)S(C)(=O)=O 360, S-H in hydrogen sulfide (S) 380
Formed: C-S in COC(=O)CS 289, O-H in CS(=O)(=O)C(N)C(=O)O 469
ΔH = 740 - 758 = -18 kJ/mol

C=Cc1ccc2cccc(C(C)C)c2c1 + hydrogen peroxide (OO) → 2-propanol (CC(C)O) + C=Cc1ccc2cccc(O)c2c1
Broken: C-C in C=Cc1ccc2cccc(C(C)C)c2c1 418, O-O in hydrogen peroxide (OO) 210
Formed: C-O in 2-propanol (CC(C)O) 399, C-O in C=Cc1ccc2cccc(O)c2c1 469
ΔH = 628 - 868 = -240 kJ/mol